A relaxed molecule, calculated positions (nm). Atoms in the order of the SMILES, hydrogens last

C=C[C@H](C)CC=O

Bonds of each atom but hydrogen, with their lengths:
C1: C2 0.1330, H8 0.1080, H9 0.1083
C2: C1 0.1330, C3 0.1500, H10 0.1087
C3: C2 0.1500, C4 0.1528, C5 0.1527, H11 0.1091
C4: C3 0.1528, H12 0.1088, H13 0.1092, H14 0.1089
C5: C3 0.1527, C6 0.1503, H15 0.1095, H16 0.1095
C6: C5 0.1503, O7 0.1207, H17 0.1105
O7: C6 0.1207

Angles: C1–C2–C3 125°, C2–C3–C4 111°, C2–C3–C5 110°, C4–C3–C5 111°, C3–C5–C6 115°, C5–C6–O7 125°

| atom | x (nm) | y (nm) | z (nm) |
| --- | --- | --- | --- |
| C1 | 0.1040 | -0.1962 | -0.1342 |
| C2 | 0.1095 | -0.0814 | -0.0672 |
| C3 | -0.0101 | -0.0010 | -0.0257 |
| C4 | -0.0048 | 0.1386 | -0.0875 |
| C5 | -0.0171 | 0.0073 | 0.1266 |
| C6 | -0.1474 | 0.0590 | 0.1808 |
| O7 | -0.2454 | 0.0821 | 0.1142 |
| H8 | 0.1936 | -0.2498 | -0.1619 |
| H9 | 0.0091 | -0.2394 | -0.1633 |
| H10 | 0.2064 | -0.0404 | -0.0398 |
| H11 | -0.1001 | -0.0517 | -0.0608 |
| H12 | -0.0914 | 0.1975 | -0.0580 |
| H13 | 0.0855 | 0.1910 | -0.0556 |
| H14 | -0.0031 | 0.1322 | -0.1962 |
| H15 | 0.0633 | 0.0701 | 0.1665 |
| H16 | -0.0022 | -0.0913 | 0.1718 |
| H17 | -0.1501 | 0.0736 | 0.2903 |